**Enthalpies of homolysis (computed, gas phase, 298.15 K, machine-learned potential, ±2 kJ/mol)**

CN=C(CCOC)OC

bond: radicals formed | enthalpy of homolysis (kJ/mol)
C-H: [CH2]OC(CCOC)=NC + hydrogen atom ([H]) | 413
C-H: [CH2]OCCC(=NC)OC + hydrogen atom ([H]) | 404
C-O: CN=[C]CCOC + methoxy radical (C[O]) | 401
C-H: CN=C(C[CH]OC)OC + hydrogen atom ([H]) | 399
C-C: CN=[C]OC + [CH2]COC | 394
C-H: CN=C([CH]COC)OC + hydrogen atom ([H]) | 388
C-H: [CH2]N=C(CCOC)OC + hydrogen atom ([H]) | 375
C-O: [CH2]CC(=NC)OC + methoxy radical (C[O]) | 362
C-O: CN=C(CC[O])OC + methyl radical ([CH3]) | 352
C-C: [CH2]C(=NC)OC + [CH2]OC | 334
C-N: methyl radical ([CH3]) + COCCC(=[N])OC | 332
C-O: CN=C([O])CCOC + methyl radical ([CH3]) | 302

CN=C(CO)OC

O-H: CN=C(C[O])OC + hydrogen atom ([H]) | 445
C-H: [CH2]OC(CO)=NC + hydrogen atom ([H]) | 411
C-O: CN=[C]CO + methoxy radical (C[O]) | 393
C-H: [CH2]N=C(CO)OC + hydrogen atom ([H]) | 375
C-C: CN=[C]OC + [CH2]O | 372
C-O: [CH2]C(=NC)OC + hydroxyl radical ([OH]) | 358
C-H: CN=C([CH]O)OC + hydrogen atom ([H]) | 347
C-N: methyl radical ([CH3]) + COC(=[N])CO | 330
C-O: CN=C([O])CO + methyl radical ([CH3]) | 289

COC(C)=NCB(O)O

B-O: COC(C)=NC[B]O + hydroxyl radical ([OH]) | 631
O-H: COC(C)=NCB([O])O + hydrogen atom ([H]) | 483
C-H: [CH2]OC(C)=NCB(O)O + hydrogen atom ([H]) | 416
C-O: methoxy radical (C[O]) + C[C]=NCB(O)O | 406
C-C: CO[C]=NCB(O)O + methyl radical ([CH3]) | 404
C-H: [CH2]C(=NCB(O)O)OC + hydrogen atom ([H]) | 400
C-B: [CH2]N=C(C)OC + O[B]O | 395
C-H: COC(C)=N[CH]B(O)O + hydrogen atom ([H]) | 353
C-N: COC(C)=[N] + [CH2]B(O)O | 324
C-O: methyl radical ([CH3]) + CC([O])=NCB(O)O | 286

COC(C)=NCC(N)=O

N-H: COC(C)=NCC([NH])=O + hydrogen atom ([H]) | 485
C-N: COC(C)=NC[C]=O + amino radical ([NH2]) | 424
C-H: [CH2]OC(C)=NCC(N)=O + hydrogen atom ([H]) | 417
C-O: methoxy radical (C[O]) + C[C]=NCC(N)=O | 410
C-C: CO[C]=NCC(N)=O + methyl radical ([CH3]) | 407
C-H: [CH2]C(=NCC(N)=O)OC + hydrogen atom ([H]) | 401
C-H: COC(C)=N[CH]C(N)=O + hydrogen atom ([H]) | 352
C-N: COC(C)=[N] + [CH2]C(N)=O | 332
C-C: [CH2]N=C(C)OC + N[C]=O | 330
C-O: methyl radical ([CH3]) + CC([O])=NCC(N)=O | 309

COC(C)=NCC1CO1

C-H: COC(C)=NCC1[CH]O1 + hydrogen atom ([H]) | 435
C-H: COC(C)=NC[C]1CO1 + hydrogen atom ([H]) | 431
C-H: [CH2]OC(C)=NCC1CO1 + hydrogen atom ([H]) | 414
C-O: methoxy radical (C[O]) + C[C]=NCC1CO1 | 408
C-C: CO[C]=NCC1CO1 + methyl radical ([CH3]) | 403
C-H: [CH2]C(=NCC1CO1)OC + hydrogen atom ([H]) | 403
C-H: COC(C)=N[CH]C1CO1 + hydrogen atom ([H]) | 362
C-C: [CH2]N=C(C)OC + [CH]1CO1 | 360
C-N: COC(C)=[N] + [CH2]C1CO1 | 329
C-O: methyl radical ([CH3]) + CC([O])=NCC1CO1 | 310

COC(C)=NCCC#N

C-C: [CH2]CN=C(C)OC + [C]#N | 514
C-H: [CH2]OC(C)=NCCC#N + hydrogen atom ([H]) | 417
C-O: methoxy radical (C[O]) + C[C]=NCCC#N | 407
C-C: CO[C]=NCCC#N + methyl radical ([CH3]) | 403
C-H: [CH2]C(=NCCC#N)OC + hydrogen atom ([H]) | 402
C-H: COC(C)=NC[CH]C#N + hydrogen atom ([H]) | 395
C-H: COC(C)=N[CH]CC#N + hydrogen atom ([H]) | 373
C-N: COC(C)=[N] + [CH2]CC#N | 345
C-O: methyl radical ([CH3]) + CC([O])=NCCC#N | 310
C-C: [CH2]N=C(C)OC + [CH2]C#N | 308

COC(C)=NCCF

C-F: [CH2]CN=C(C)OC + fluorine atom ([F]) | 478
C-H: COC(C)=NC[CH]F + hydrogen atom ([H]) | 421
C-H: [CH2]OC(C)=NCCF + hydrogen atom ([H]) | 420
C-O: methoxy radical (C[O]) + C[C]=NCCF | 406
C-H: [CH2]C(=NCCF)OC + hydrogen atom ([H]) | 402
C-C: CO[C]=NCCF + methyl radical ([CH3]) | 401
C-H: COC(C)=N[CH]CF + hydrogen atom ([H]) | 371
C-C: [CH2]N=C(C)OC + [CH2]F | 342
C-N: COC(C)=[N] + [CH2]CF | 340
C-O: methyl radical ([CH3]) + CC([O])=NCCF | 306

COC(C)=NCCN

N-H: COC(C)=NCC[NH] + hydrogen atom ([H]) | 419
C-H: [CH2]OC(C)=NCCN + hydrogen atom ([H]) | 415
C-O: methoxy radical (C[O]) + C[C]=NCCN | 404
C-H: [CH2]C(=NCCN)OC + hydrogen atom ([H]) | 400
C-C: CO[C]=NCCN + methyl radical ([CH3]) | 397
C-H: COC(C)=NC[CH]N + hydrogen atom ([H]) | 386
C-H: COC(C)=N[CH]CN + hydrogen atom ([H]) | 372
C-N: [CH2]CN=C(C)OC + amino radical ([NH2]) | 366
C-N: COC(C)=[N] + [CH2]CN | 342
C-C: [CH2]N=C(C)OC + [CH2]N | 305
C-O: methyl radical ([CH3]) + CC([O])=NCCN | 304